Calculated bond strengths (gas phase, 298.15 K, some bonds left out, machine-learned potential, ±1.8 kJ/mol)

**CNCc1nc[nH]n1**

bond: radicals formed | bond dissociation enthalpy (kJ/mol)
- C-N: [CH3] + [NH]Cc1nc[nH]n1 | 345
- C-N: C[NH] + [CH2]c1nc[nH]n1 | 308
- C-C: [CH2]NC + [c]1nc[nH]n1 | 434
- C-H: [CH2]NCc1nc[nH]n1 + [H] | 389
- N-H: C[N]Cc1nc[nH]n1 + [H] | 404
- C-H: CN[CH]c1nc[nH]n1 + [H] | 341
- C-H: CNCc1n[c][nH]n1 + [H] | 493
- N-H: CNCC1=N[N]C=N1 + [H] | 445

**ClC1CCN(Br)C1**

- C-Cl: [Cl] + BrN1C[CH]CC1 | 344
- Br-N: ClC1CC[N]C1 + [Br] | 184
- C-H: Cl[C]1CCN(Br)C1 + [H] | 402
- C-H: ClC1[CH]CN(Br)C1 + [H] | 410

**CC#CC(C)=CN**

- C-C: [CH3] + [C]#CC(C)=CN | 457
- C-C: [C]#CC + C[C]=CN | 586
- C-C: CC#C[C]=CN + [CH3] | 396
- C-N: [CH]=C(C)C#CC + [NH2] | 443
- C-H: [CH2]C#CC(C)=CN + [H] | 361
- C-H: [CH2]C(C#CC)=CN + [H] | 365
- C-H: CC#CC(C)=[C]N + [H] | 458
- N-H: CC#CC(C)=C[NH] + [H] | 348